Computed conformers (isolated molecules, atoms numbered as in the SMILES, hydrogens last, ±0.1 kcal/mol):

COC(=O)C[C@H](C(=O)O)c1ccc(C)cc1:

conformer	shape	relative energy (kcal/mol)
1	C1-O2-C3-O4 1°; O2-C3-C5-C6 171°; C3-C5-C6-C7 -62°; C5-C6-C7-O8 -27°; C6-C7-O9-H23 178°	0.00
2	C1-O2-C3-O4 2°; O2-C3-C5-C6 51°; C3-C5-C6-C7 178°; C5-C6-C7-O8 -23°; C6-C7-O9-H23 177°	1.54
3	C1-O2-C3-O4 0°; O2-C3-C5-C6 179°; C3-C5-C6-C7 -59°; C5-C6-C7-O8 150°; C6-C7-O9-H23 -179°	1.89
4	C1-O2-C3-O4 0°; O2-C3-C5-C6 159°; C3-C5-C6-C7 59°; C5-C6-C7-O8 -143°; C6-C7-O9-H23 178°	2.78

Cc1nnnc([C@H](Cl)c2ccco2)c1/C=N/O:

conformer	shape	relative energy (kcal/mol)
1	N5-C6-C7-Cl8 -109°; C6-C7-C9-C10 136°; C6-C14-C15-N16 152°; C15-N16-O17-H26 180°	0.00
2	N5-C6-C7-Cl8 -118°; C6-C7-C9-C10 2°; C6-C14-C15-N16 163°; C15-N16-O17-H26 -180°	0.06
3	N5-C6-C7-Cl8 -112°; C6-C7-C9-C10 143°; C6-C14-C15-N16 -174°; C15-N16-O17-H26 -179°	0.17
4	N5-C6-C7-Cl8 -114°; C6-C7-C9-C10 143°; C6-C14-C15-N16 -165°; C15-N16-O17-H26 -178°	0.19
5	N5-C6-C7-Cl8 -127°; C6-C7-C9-C10 -119°; C6-C14-C15-N16 -170°; C15-N16-O17-H26 -180°	0.41

Cc1nnnc([C@H](Cl)c2ccco2)c1/C=N\O:

conformer	shape	relative energy (kcal/mol)
1	N5-C6-C7-Cl8 -122°; C6-C7-C9-C10 4°; C6-C14-C15-N16 122°; C15-N16-O17-H26 -179°	0.00
2	N5-C6-C7-Cl8 -104°; C6-C7-C9-C10 133°; C6-C14-C15-N16 -110°; C15-N16-O17-H26 177°	0.68
3	N5-C6-C7-Cl8 67°; C6-C7-C9-C10 33°; C6-C14-C15-N16 -60°; C15-N16-O17-H26 179°	1.14
4	N5-C6-C7-Cl8 -127°; C6-C7-C9-C10 -1°; C6-C14-C15-N16 -124°; C15-N16-O17-H26 177°	1.28

C/N=C(/Cc1cccs1)C(C)=O:

conformer	shape	relative energy (kcal/mol)
1	N2-C3-C4-C5 -125°; C3-C4-C5-C6 -100°; N2-C3-C10-C11 78°	0.00
2	N2-C3-C4-C5 120°; C3-C4-C5-C6 -74°; N2-C3-C10-C11 -77°	0.62
3	N2-C3-C4-C5 -125°; C3-C4-C5-C6 32°; N2-C3-C10-C11 -139°	1.05
4	N2-C3-C4-C5 -122°; C3-C4-C5-C6 -127°; N2-C3-C10-C11 -138°	1.42